Calculated positions (Å), relaxed molecules. Atoms in the order of the SMILES, hydrogens last

O=C[C@@H](CC(F)(F)F)c1ccco1:

Positions:
O1 -1.219 -0.293 -2.893
C2 -0.211 -0.393 -2.244
C3 0.052 0.367 -0.951
C4 -1.173 1.186 -0.561
C5 -0.893 2.200 0.511
F6 -1.967 2.964 0.737
F7 -0.556 1.642 1.679
F8 0.111 3.022 0.166
C9 0.508 -0.601 0.083
C10 1.697 -0.828 0.695
C11 1.491 -1.944 1.570
C12 0.196 -2.307 1.416
O13 -0.422 -1.503 0.507
H14 0.610 -1.064 -2.551
H15 0.899 1.029 -1.156
H16 -1.973 0.536 -0.212
H17 -1.543 1.724 -1.431
H18 2.599 -0.260 0.555
H19 2.207 -2.404 2.226
H20 -0.415 -3.074 1.854

C=C/C=C(\C(=O)Cl)c1ccncc1:

Positions:
C1 0.098 -3.905 -0.147
C2 -0.117 -2.814 0.600
C3 0.028 -1.489 0.034
C4 -0.137 -0.296 0.648
C5 -0.487 -0.254 2.091
O6 -0.102 -0.988 2.943
Cl7 -1.665 1.026 2.488
C8 0.019 0.970 -0.096
C9 -0.477 1.115 -1.390
C10 -0.258 2.307 -2.068
N11 0.405 3.345 -1.554
C12 0.873 3.201 -0.311
C13 0.707 2.052 0.450
H14 -0.009 -4.898 0.263
H15 0.393 -3.820 -1.186
H16 -0.393 -2.910 1.639
H17 0.285 -1.458 -1.020
H18 -1.044 0.323 -1.856
H19 -0.642 2.439 -3.072
H20 1.408 4.048 0.097
H21 1.115 2.006 1.450